## Proton affinities (calculated, isolated molecules, 298.15 K, ±0.5 kcal/mol)

### CC(C)(C)C(CCO)N=O

ion formed,atom,proton affinity (kcal/mol)
CC(C)(C)C(CC[OH2+])N=O,O,197.8

### CC(C)(C)CC(CCO)N=O

ion formed,atom,proton affinity (kcal/mol)
CC(C)(C)CC(CC[OH2+])N=O,O,198.3

### CC(C)C(CO)N=O

ion formed,atom,proton affinity (kcal/mol)
CC(C)C(C[OH2+])N=O,O,189.3

### CC(CC#N)N=O

ion formed,atom,proton affinity (kcal/mol)
CC(CC#[NH+])N=O,N,186.3

### CC(CC(=O)O)N=O

ion formed,atom,proton affinity (kcal/mol)
CC(CC(O)=[OH+])N=O,O,194.5